**Geometry, calculated (gas phase, Å, at the energy minimum)**

32
C9H16N4OP2
N -3.0520 0.9954 -0.2337
N -2.3580 0.6978 0.9190
C -1.2433 -0.6155 3.2788
H -2.2119 -0.2539 3.6152
P 2.6047 -1.7755 0.2908
C -1.0306 2.0486 -0.9319
H -1.2658 1.9053 -3.7994
H 0.7043 -2.0807 1.7381
H 3.4500 -0.7716 -1.7501
C 1.2499 -0.0041 1.9883
H 1.8895 -0.2349 2.8428
H 1.7113 -0.4480 -1.5751
H 1.0312 -2.8847 -1.2400
C -2.3834 1.6716 -1.1138
H -3.4944 1.6693 -2.8462
P -0.2710 0.8037 2.6569
C -1.1174 1.1023 1.0607
H 2.6781 -3.5303 -1.3895
H 1.7559 0.7840 1.4270
H -0.7145 -1.0393 4.1331
H 0.2776 -1.0673 0.3636
C 2.6628 -0.5118 -1.0427
O -0.5653 2.6846 -2.0222
H 1.6755 -4.0011 -0.0192
H 2.8970 0.4671 -0.6269
H -1.4054 -1.3811 2.5231
N -0.3588 1.7997 0.1317
C 1.9256 -3.1763 -0.6857
C 1.0457 -1.2446 1.1241
N -2.7928 2.1731 -2.3300
C -1.5887 2.6122 -3.0318
H -1.7058 3.6058 -3.4549

Structure: CP(C)CC[P@](C)c1nnc2c(n1)OCN2

39
C12H20NO4PS
C -1.6020 -0.8635 -1.3038
H 3.1454 -2.3347 -0.1207
C 3.9885 -0.6003 0.8676
H -3.5018 3.0158 -0.2920
H -1.6568 -1.5991 -2.1091
C 0.2521 -0.2554 0.8090
H 4.7629 0.1374 0.6442
H -3.7237 -0.6530 -1.3775
C -3.2126 2.0828 -0.7750
H 2.5739 -1.0249 -1.6637
C -2.9494 -0.7115 -0.6073
N 1.3577 2.6033 -1.2081
P -3.1041 0.7657 0.4962
H -1.2161 0.0637 -1.7290
C 2.7240 0.1519 1.2921
C 1.4895 -0.7595 1.6223
C 3.8632 -1.5376 -0.3235
H 1.7009 -1.8000 1.3810
H -5.2159 1.4658 1.4514
H 3.3520 2.7246 -0.7537
S -0.2983 -1.5521 -0.3059
H 1.2524 -0.7219 2.6821
H -0.6090 -0.0061 1.4276
O -0.8356 -2.6132 0.4965
H -3.9465 1.8410 -1.5461
O 0.7924 -1.8328 -1.2065
H -5.4921 0.4648 0.0124
C 2.4285 2.2034 -0.5644
O 0.3080 1.7526 -0.7950
H 4.3461 -1.1824 1.7220
C -4.8804 0.5832 0.9085
H 2.9831 0.7119 2.1935
H -2.2374 2.2407 -1.2337
H -3.1457 -1.6055 -0.0128
H -5.0209 -0.2829 1.5538
O 3.5086 -0.8542 -1.5116
C 2.1485 1.1000 0.2846
C 0.8384 0.8932 0.0827
H 4.8323 -2.0110 -0.4881

Structure: CP(C)CCS(=O)(=O)[C@H]1C[C@@H](CCO)c2cnoc21

43
C14H22N5OP
N -0.5264 1.0715 0.8122
N -1.2295 -0.7993 2.1414
H 3.2516 2.4230 2.6236
H 1.7013 -0.1611 -3.5122
C 0.7514 1.1464 1.5006
H -1.3011 -0.7134 -3.5071
C 0.4075 -3.8822 -0.4226
C 0.5997 0.8321 -1.9679
H 0.9297 0.2052 2.0198
N -2.6108 -0.0129 0.5693
C -1.0745 -2.3274 -1.4678
H -0.1329 2.8440 -0.1460
H 0.8731 0.0985 -1.2049
H 2.6775 2.8505 4.2317
H 1.9122 -2.6080 -2.9973
N 1.3740 -3.6569 -1.3181
H 1.5436 1.2755 0.7597
C -0.8289 -3.2516 -0.4592
H 1.3475 1.6289 -1.9208
C 0.6738 0.1650 -3.3376
C -0.7703 1.4084 -1.6401
H 0.4411 0.8941 -4.1175
H 0.0910 0.8613 4.3088
H -1.5781 -3.4776 0.2859
C -1.4360 0.1385 1.1359
P 0.8254 2.5703 2.6938
H -1.2582 1.8451 3.7100
H -1.0336 2.1829 -2.3655
H -0.1561 2.5198 4.9038
H 0.6353 -4.6014 0.3530
C -0.8421 2.0226 -0.2466
C -0.2612 -1.0419 -3.4968
H -0.0713 -1.5029 -4.4679
N -2.2600 -1.5160 2.1925
H 2.5859 1.1655 3.6880
O -3.1527 -1.0855 1.2490
H -1.5370 0.6363 -1.7135
C 2.4918 2.2062 3.3736
C -0.2172 1.8698 4.0315
H -1.8413 2.4241 -0.0683
C 1.1152 -2.7696 -2.2792
C -0.0832 -2.0644 -2.4073
H -2.0262 -1.8137 -1.5197

Structure: CP(C)CN(CCCCCc1cccnc1)c1nnon1

35
C9H17N8P
C 1.8825 0.0887 2.5079
H 2.9461 0.1610 2.7347
H -3.4555 1.8609 -2.8918
H 1.2157 2.7872 1.7435
H 2.1070 1.0394 0.5970
C 0.4514 -3.9947 -0.5618
C 1.7175 0.1064 0.9996
H -1.1755 -1.4750 0.3037
N -2.8139 1.1598 -2.5671
C -0.7220 -2.2157 -2.3514
N 1.2069 1.2454 3.1000
H 1.1507 -4.2024 0.2474
H -0.4999 -2.9248 -3.1495
P 0.6618 -2.2646 -1.1489
N 0.7341 3.0841 0.8986
H -0.5650 -4.1886 -0.2137
N 0.5007 4.3819 0.6542
H 0.6743 -4.6782 -1.3801
N 0.3317 -0.0598 0.5725
C -0.0369 2.3148 0.0820
H -0.8118 -1.2205 -2.7776
H 0.2392 -2.0132 1.2196
C -0.3074 0.9386 -0.1082
N -1.2639 0.6180 -0.9632
H 2.3048 -0.6992 0.5523
C -0.0886 -1.4363 0.3517
H -1.6701 -2.4890 -1.8851
H 1.4460 1.3340 4.0783
H -3.2026 0.2543 -2.3765
H 0.2037 1.1054 3.0610
N -0.3669 4.4955 -0.3090
C -1.8916 1.6096 -1.6538
N -1.6832 2.9104 -1.5910
C -0.7450 3.2324 -0.6830
H 1.5255 -0.8660 2.9080

Structure: CP(C)CN(CCN)c1nc(N)nc2nn[nH]c12

44
C16H21N4PS2
N 1.3993 -2.4577 1.9811
S -1.2489 4.0001 -0.3012
H 1.0742 1.5860 -1.6828
H -3.1994 2.3429 -0.3349
C 4.4474 -4.7134 3.1453
C 4.7289 -2.0268 2.9217
H 6.6987 -2.2667 3.7420
C -2.9340 -0.7217 -2.5200
C 0.4173 -1.6827 1.4483
C -0.5050 2.3295 -0.3955
C -0.9894 0.0913 0.4165
N -1.4521 1.2496 -0.1372
H -1.9021 -0.9981 -2.3053
C 0.2032 2.2361 -1.7590
H 0.2265 2.2892 0.4113
N 2.5313 -1.8916 2.0311
H 0.8490 3.6694 -3.2568
P -3.1280 1.0990 -2.3938
H -2.7519 -1.1958 0.5194
C 5.6445 -4.1357 3.5574
C 3.5653 -2.7047 2.5557
C -0.8983 -2.0531 1.3061
C -0.7024 4.4703 -1.9675
H 4.3101 -5.7857 3.2094
H -0.5211 5.5423 -1.9689
H -3.4283 0.6332 0.0054
H -3.1639 -1.0325 -3.5388
H -5.3835 0.5725 -1.5583
H -3.5911 -1.2539 -1.8307
C -2.8346 1.3429 -0.5707
H -5.2546 2.2478 -2.1368
H 1.3743 4.0473 -1.6112
C 5.7850 -2.7584 3.4400
H -1.2484 -3.0230 1.6245
H -1.4757 4.2317 -2.6966
H 6.4397 -4.7527 3.9485
H -0.4910 1.7940 -2.4739
S 0.6943 -0.0654 0.8415
C -4.9585 1.2175 -2.3298
H 4.7728 -0.9552 2.7969
C -1.7025 -1.0635 0.7183
N 3.4183 -4.0259 2.6527
C 0.5540 3.6459 -2.2076
H -5.3692 0.9256 -3.2955

Structure: CP(C)CN(c1ccc(/N=N/c2ccccn2)s1)[C@H]1CCCS1